Computed enthalpies of isomers (isolated molecules, 298.15 K)

C3H4BrN3O (±0.4 kcal/mol):

isomer: ΔH relative to the lowest isomer listed (kcal/mol)
- [N-]=[N+]=NC(=O)CCBr: 0.0
- ONc1ncc(Br)[nH]1: 9.7

C16H19N5O3 (±1 kcal/mol):

- O=C(Nc1cn[nH]n1)[C@@H](Oc1ccccc1)C(=O)NC1CCCC1: 4.0
- O=C(Nc1ccc2ncnnc2c1)N(CCO)C(=O)C1CCCC1: 0.0
- N#CN1C[C@@](N)(C#N)[C@@H]1Cc1ncc(OC(=O)C2CCCCC2)o1: 36.6
- NNc1ccc([N+](=O)[O-])cc1NCN1CCCOc2ccccc21: 94.8